Calculated bond dissociation enthalpies (isolated molecules, 298.15 K, from a machine-learned potential, ±0.4 kcal/mol)

CC(C#N)C(C)(C)C

bond: radicals formed | bond dissociation enthalpy (kcal/mol)
C-C: [CH3] + CC(C)(C)[CH]C#N | 81.6
C-C: C[CH]C(C)(C)C + [C]#N | 120.4
C-C: C[CH]C#N + C[C](C)C | 78.5
C-C: C[C](C)C(C)C#N + [CH3] | 87.9
C-H: [CH2]C(C#N)C(C)(C)C + [H] | 102.1
C-H: C[C](C#N)C(C)(C)C + [H] | 90.4
C-H: [CH2]C(C)(C)C(C)C#N + [H] | 102.8

CC(=S)OCN

C-C: [CH3] + NCO[C]=S | 88.8
C-O: C[C]=S + NC[O] | 96.1
C-O: CC([O])=S + [CH2]N | 63.8
C-N: [CH2]OC(C)=S + [NH2] | 92.0
C-H: [CH2]C(=S)OCN + [H] | 91.6
C-H: CC(=S)O[CH]N + [H] | 99.2
N-H: CC(=S)OC[NH] + [H] | 104.7